**Conformers of C[Si](C)(C)[C@H]1CN[C@H]2OC[C@](Cl)(CO)[C@H]21 (computed, gas phase, atoms numbered as in the SMILES, hydrogens last, machine-learned potential, ±0.4 kJ/mol)**

conformer: shape | ΔE (kJ/mol)
1: C1-Si2-C5-C6 -23°; C10-C11-C13-O14 -172°; C11-C13-O14-H34 -61° | 0.00
2: C1-Si2-C5-C6 54°; C10-C11-C13-O14 56°; C11-C13-O14-H34 59° | 3.22
3: C1-Si2-C5-C6 -28°; C10-C11-C13-O14 59°; C11-C13-O14-H34 -179° | 9.70
4: C1-Si2-C5-C6 -58°; C10-C11-C13-O14 58°; C11-C13-O14-H34 180° | 12.41
5: C1-Si2-C5-C6 173°; C10-C11-C13-O14 61°; C11-C13-O14-H34 62° | 12.47